Computed conformers (isolated molecules, atoms numbered as in the SMILES, hydrogens last, from a machine-learned potential, ±0.4 kJ/mol):

FC(F)(F)O[C@@H]1CCOC[C@@H]1/N=N\c1ncc2c(n1)CCSCC2:

{"conformer": "1", "shape": "F1-C2-O5-C6 178°; C2-O5-C6-C7 -109°; C10-C11-N12-N13 137°; N12-N13-C14-N15 78°; O5 on C6 axial; N12 on C11 equatorial", "delta_e_kj_per_mol": 0.0}
{"conformer": "2", "shape": "F1-C2-O5-C6 179°; C2-O5-C6-C7 -109°; C10-C11-N12-N13 101°; N12-N13-C14-N15 -79°; O5 on C6 axial; N12 on C11 equatorial", "delta_e_kj_per_mol": 1.2}

FC(F)(F)O[C@@H]1CCOC[C@H]1/N=N/c1ncc2c(n1)CCSCC2:

{"conformer": "1", "shape": "F1-C2-O5-C6 -64°; C2-O5-C6-C7 -106°; C10-C11-N12-N13 -117°; N12-N13-C14-N15 -53°; O5 on C6 equatorial; N12 on C11 equatorial", "delta_e_kj_per_mol": 0.0}
{"conformer": "2", "shape": "F1-C2-O5-C6 -64°; C2-O5-C6-C7 -103°; C10-C11-N12-N13 -101°; N12-N13-C14-N15 75°; O5 on C6 equatorial; N12 on C11 equatorial", "delta_e_kj_per_mol": 2.3}
{"conformer": "3", "shape": "F1-C2-O5-C6 175°; C2-O5-C6-C7 -100°; C10-C11-N12-N13 76°; N12-N13-C14-N15 51°; O5 on C6 equatorial; N12 on C11 equatorial", "delta_e_kj_per_mol": 4.8}
{"conformer": "4", "shape": "F1-C2-O5-C6 58°; C2-O5-C6-C7 -110°; C10-C11-N12-N13 -118°; N12-N13-C14-N15 -61°; O5 on C6 axial; N12 on C11 axial", "delta_e_kj_per_mol": 7.7}
{"conformer": "5", "shape": "F1-C2-O5-C6 -162°; C2-O5-C6-C7 -71°; C10-C11-N12-N13 -126°; N12-N13-C14-N15 47°; O5 on C6 axial; N12 on C11 axial", "delta_e_kj_per_mol": 9.6}

FC(F)(F)O[C@@H]1CCOCCc2nc[nH]c21:

{"conformer": "1", "shape": "F1-C2-O5-C6 177°; C2-O5-C6-C7 -115°", "delta_e_kj_per_mol": 0.0}
{"conformer": "2", "shape": "F1-C2-O5-C6 59°; C2-O5-C6-C7 -108°", "delta_e_kj_per_mol": 3.9}
{"conformer": "3", "shape": "F1-C2-O5-C6 58°; C2-O5-C6-C7 -106°", "delta_e_kj_per_mol": 10.4}
{"conformer": "4", "shape": "F1-C2-O5-C6 161°; C2-O5-C6-C7 49°", "delta_e_kj_per_mol": 10.7}
{"conformer": "5", "shape": "F1-C2-O5-C6 64°; C2-O5-C6-C7 -144°", "delta_e_kj_per_mol": 13.4}

FC(F)(F)O[C@@H]1CCOCN1:

{"conformer": "1", "shape": "F1-C2-O5-C6 -175°; C2-O5-C6-C7 -149°; O5 on C6 axial", "delta_e_kj_per_mol": 0.0}
{"conformer": "2", "shape": "F1-C2-O5-C6 -157°; C2-O5-C6-C7 -66°; O5 on C6 axial", "delta_e_kj_per_mol": 6.6}
{"conformer": "3", "shape": "F1-C2-O5-C6 66°; C2-O5-C6-C7 -146°; O5 on C6 equatorial", "delta_e_kj_per_mol": 14.2}
{"conformer": "4", "shape": "F1-C2-O5-C6 48°; C2-O5-C6-C7 39°; O5 on C6 equatorial", "delta_e_kj_per_mol": 26.8}
{"conformer": "5", "shape": "F1-C2-O5-C6 -177°; C2-O5-C6-C7 -145°", "delta_e_kj_per_mol": 29.7}

FC(F)(F)O[C@@H]1CCS[C@@H](Cl)O1:

{"conformer": "1", "shape": "F1-C2-O5-C6 -54°; C2-O5-C6-C7 -145°; O5 on C6 equatorial; Cl11 on C10 axial", "delta_e_kj_per_mol": 0.0}
{"conformer": "2", "shape": "F1-C2-O5-C6 -180°; C2-O5-C6-C7 -152°; O5 on C6 axial; Cl11 on C10 equatorial", "delta_e_kj_per_mol": 5.2}
{"conformer": "3", "shape": "F1-C2-O5-C6 -59°; C2-O5-C6-C7 -154°", "delta_e_kj_per_mol": 11.4}

FC(F)(F)O[C@@H]1CCS[C@H]1CNc1cnno1:

{"conformer": "1", "shape": "F1-C2-O5-C6 177°; C2-O5-C6-C7 -105°; S9-C10-C11-N12 56°; C10-C11-N12-C13 88°; C11-N12-C13-C14 -167°", "delta_e_kj_per_mol": 0.0}
{"conformer": "2", "shape": "F1-C2-O5-C6 176°; C2-O5-C6-C7 -105°; S9-C10-C11-N12 57°; C10-C11-N12-C13 165°; C11-N12-C13-C14 162°", "delta_e_kj_per_mol": 1.6}
{"conformer": "3", "shape": "F1-C2-O5-C6 -176°; C2-O5-C6-C7 -145°; S9-C10-C11-N12 58°; C10-C11-N12-C13 169°; C11-N12-C13-C14 156°", "delta_e_kj_per_mol": 2.0}
{"conformer": "4", "shape": "F1-C2-O5-C6 -178°; C2-O5-C6-C7 -83°; S9-C10-C11-N12 55°; C10-C11-N12-C13 106°; C11-N12-C13-C14 14°", "delta_e_kj_per_mol": 2.6}